## Calculated interaction energies (isolated molecules, molecules kept rigid in the shapes that they have in contact, zero with the same shapes far apart, ±0.4 kJ/mol)

### CO[SiH2][N+](=O)[O-] and Fc1ccccc1, Si···C

distance (Å): interaction energy (kJ/mol)
3.49: -10.9
3.69: -19.6
3.89: -21.6
4.09: -20.5
4.29: -18.1
4.59: -14.2
4.89: -10.9
5.39: -6.9
5.89: -4.5
6.89: -2.3
7.89: -1.3
9.89: -0.5

### CC[C@@H](F)Br and CSC, Br···S

3.77: -13.4
3.97: -18.6
4.17: -19.8
4.37: -19.0
4.57: -17.1
4.87: -13.8
5.17: -10.8
5.67: -6.9
6.17: -4.4
7.17: -1.9
8.17: -0.9
10.17: -0.3

### C/C(Cl)=N/O and Cl, N···Cl

2.70: -7.3
2.90: -23.5
3.10: -27.1
3.30: -25.1
3.50: -21.3
3.80: -15.1
4.10: -10.2
4.60: -5.1
5.10: -2.5
6.10: -0.6
7.10: -0.1
9.10: 0.1

### CC#CBC[SiH3] and c1cc[nH]c1, C···N

2.86: -13.8
3.06: -22.0
3.26: -23.9
3.46: -22.8
3.66: -20.6
3.96: -16.8
4.26: -13.3
4.76: -8.9
5.26: -5.9
6.26: -2.7
7.26: -1.4
9.26: -0.5

### FC(F)CO[SiH3] and CNC(C)=O, Si···C

3.35: -20.0
3.55: -28.3
3.75: -30.2
3.95: -29.0
4.15: -26.2
4.45: -21.3
4.75: -16.7
5.25: -10.7
5.75: -6.8
6.75: -2.8
7.75: -1.3
9.75: -0.3

### NC#[N+][O-] and c1ccncc1, H···N

1.61: -18.4
1.81: -37.3
2.01: -41.5
2.21: -39.1
2.41: -34.5
2.71: -26.9
3.01: -20.4
3.51: -12.9
4.01: -8.4
5.01: -3.8
6.01: -1.9
8.01: -0.7